Proton affinities, calculated (isolated molecules, 298.15 K, ±0.03 eV)

N#Cc1nc2ccc(Cc3ccccc3)cc2[nH]1

ion formed,atom,proton affinity (eV)
N#Cc1[nH]c2cc(Cc3ccccc3)ccc2[nH+]1,N,9.454
[NH+]#Cc1nc2ccc(Cc3ccccc3)cc2[nH]1,N,8.321

CN(C)c1cccnc1N(C)C

ion formed,atom,proton affinity (eV)
CN(C)c1ccc[nH+]c1N(C)C,N,10.198
CN(C)c1cccnc1[NH+](C)C,N,10.128
CN(C)c1ncccc1[NH+](C)C,N,9.968